## Calculated bonds broken and formed (gas phase, 298.15 K, bond dissociation enthalpies in kJ/mol, ±2 kJ/mol)

CC(=O)NCC1CO1 + Cl (hydrogen chloride) -> ClCC1CO1 (chloromethyloxirane) + CC(N)=O (acetamide): ΔH 17.5 kJ/mol
  broken: C-N in CC(=O)NCC1CO1 394.1, Cl-H in Cl (hydrogen chloride) 431.1
  formed: C-Cl in ClCC1CO1 (chloromethyloxirane) 340.8, N-H in CC(N)=O (acetamide) 466.9